## Calculated reaction thermochemistry (isolated molecules, 298.15 K, machine-learned potential, ±0.6 kcal/mol)

| reaction | reaction enthalpy (kcal/mol) | ΔG (kcal/mol) |
| --- | --- | --- |
| CC(C)(C)CC(O)CF + methane, C = neopentane, CC(C)(C)C + CC(O)CF | 0.2 | -0.6 |
| CC(C)(C)CC(O)CF + methane, C = CC(C)(C)CCO + CCF | 6.5 | 3.6 |
| CC(C)(C)CC(O)CF + chlorine, ClCl = CC(C)(C)CC(O)C(F)Cl + hydrogen chloride, Cl | -30.7 | -29.9 |
| CC(C)(C)CC(O)CF + chlorine, ClCl = CC(C)(C)CC(O)(Cl)CF + hydrogen chloride, Cl | -31.0 | -29.7 |